Conformers, computed (gas phase, atoms numbered as in the SMILES, hydrogens last, machine-learned potential, ±0.1 kcal/mol)

**CC(=O)NC/C(=N/O)c1cccs1**

conformer: shape, relative energy (kcal/mol)
- 1: C1-C2-N4-C5 177°; C2-N4-C5-C6 -117°; N4-C5-C6-N7 -106°; C6-N7-O8-H20 178°; C5-C6-C9-C10 5°, 0.00
- 2: C1-C2-N4-C5 -179°; C2-N4-C5-C6 180°; N4-C5-C6-N7 0°; C6-N7-O8-H20 -179°; C5-C6-C9-C10 179°, 2.63
- 3: C1-C2-N4-C5 173°; C2-N4-C5-C6 -102°; N4-C5-C6-N7 115°; C6-N7-O8-H20 -178°; C5-C6-C9-C10 162°, 4.30

**CC(=O)NC/C(=N\O)c1cccs1**

- 1: C1-C2-N4-C5 174°; C2-N4-C5-C6 -99°; N4-C5-C6-N7 -71°; C6-N7-O8-H20 -178°; C5-C6-C9-C10 -17°, 0.00
- 2: C1-C2-N4-C5 173°; C2-N4-C5-C6 -98°; N4-C5-C6-N7 -71°; C6-N7-O8-H20 -178°; C5-C6-C9-C10 -17°, 0.01
- 3: C1-C2-N4-C5 -175°; C2-N4-C5-C6 99°; N4-C5-C6-N7 72°; C6-N7-O8-H20 177°; C5-C6-C9-C10 16°, 0.28
- 4: C1-C2-N4-C5 -173°; C2-N4-C5-C6 97°; N4-C5-C6-N7 65°; C6-N7-O8-H20 178°; C5-C6-C9-C10 -158°, 2.70

**CC(=O)N1CCC(S(C)(=O)=O)CC1**

- 1: C1-C2-N4-C5 -12°; C6-C7-S8-C9 174°, 0.00
- 2: C1-C2-N4-C5 -174°; C6-C7-S8-C9 63°, 0.12
- 3: C1-C2-N4-C5 -174°; C6-C7-S8-C9 -58°, 3.36
- 4: C1-C2-N4-C5 -176°; C6-C7-S8-C9 68°, 4.12
- 5: C1-C2-N4-C5 -1°; C6-C7-S8-C9 -58°, 4.34